Computed reaction thermochemistry (isolated molecules, 298.15 K, from a machine-learned potential, ±2 kJ/mol):

reaction: type, heat of reaction (kJ/mol)
NC(Br)CCF + C = CCCF + NCBr: exchange of groups with methane, 25.6
NC(Br)CCF + N = NC(N)CCF + Br: exchange of bromine for amino, 24.7
NC(Br)CCF + C = CC(N)Br + CCF: exchange of groups with methane, 8.6
NC(Br)CCF = NC=CCF + Br: loss of hydrogen bromide, 74.1
NC(Br)CCF + ClCl = NC(Br)CC(F)Cl + Cl: chlorination of a saturated carbon, -127.9
NC(Br)CCF + Cl = NC(Cl)CCF + Br: exchange of bromine for chlorine, 8.1
NC(Br)CCF + ClCl = NC(Cl)(Br)CCF + Cl: chlorination of a saturated carbon, -109.0